## Conformers, computed (gas phase, atoms numbered as in the SMILES, hydrogens last, ±0.4 kJ/mol)

### COCCBSC

| conformer | shape | relative energy (kJ/mol) |
| --- | --- | --- |
| 1 | C1-O2-C3-C4 -178°; O2-C3-C4-B5 180°; C3-C4-B5-S6 0°; C4-B5-S6-C7 179° | 0.0 |
| 2 | C1-O2-C3-C4 180°; O2-C3-C4-B5 -56°; C3-C4-B5-S6 136°; C4-B5-S6-C7 179° | 1.5 |
| 3 | C1-O2-C3-C4 -175°; O2-C3-C4-B5 66°; C3-C4-B5-S6 4°; C4-B5-S6-C7 174° | 2.9 |
| 4 | C1-O2-C3-C4 178°; O2-C3-C4-B5 175°; C3-C4-B5-S6 136°; C4-B5-S6-C7 178° | 3.5 |
| 5 | C1-O2-C3-C4 -179°; O2-C3-C4-B5 52°; C3-C4-B5-S6 77°; C4-B5-S6-C7 -176° | 6.1 |

18
COCCBSC conformer 1, 0.0 kJ/mol
C -2.92 1.56 -1.07
O -1.73 0.99 -1.57
C -0.92 0.49 -0.53
C 0.35 -0.08 -1.13
B 1.40 -0.68 -0.14
S 1.12 -0.68 1.61
C 2.58 -1.50 2.29
H -2.69 2.42 -0.42
H -3.50 0.84 -0.51
H -3.50 1.91 -1.92
H -0.68 1.31 0.17
H -1.46 -0.27 0.04
H 0.85 0.69 -1.72
H 0.08 -0.86 -1.85
H 2.42 -1.15 -0.54
H 2.47 -2.58 2.23
H 2.68 -1.21 3.33
H 3.47 -1.19 1.74

18
COCCBSC conformer 2, 1.5 kJ/mol
C -2.17 -0.05 2.02
O -1.04 0.32 1.26
C 0.12 -0.38 1.66
C 1.26 0.09 0.78
B 0.92 -0.11 -0.74
S 1.29 1.17 -1.90
C 0.75 0.49 -3.49
H -3.01 0.53 1.66
H -2.01 0.16 3.08
H -2.38 -1.12 1.91
H -0.05 -1.46 1.53
H 0.31 -0.20 2.72
H 1.52 1.12 1.03
H 2.14 -0.53 1.01
H 0.44 -1.12 -1.14
H 1.23 1.06 -4.28
H 1.03 -0.55 -3.56
H -0.33 0.58 -3.58

18
COCCBSC conformer 3, 2.9 kJ/mol
C 0.06 -2.82 0.63
O -0.33 -1.49 0.90
C -1.24 -1.02 -0.07
C -1.52 0.44 0.23
B -0.33 1.45 0.06
S 1.25 0.93 -0.55
C 2.18 2.48 -0.70
H 0.57 -2.89 -0.34
H -0.80 -3.49 0.62
H 0.75 -3.12 1.42
H -0.81 -1.13 -1.07
H -2.16 -1.61 -0.03
H -1.92 0.53 1.24
H -2.33 0.79 -0.43
H -0.47 2.61 0.31
H 1.93 2.96 -1.64
H 3.23 2.23 -0.69
H 1.94 3.14 0.13

18
COCCBSC conformer 4, 3.5 kJ/mol
C -1.04 -0.21 3.46
O -1.40 -0.46 2.12
C -0.40 -0.02 1.22
C -0.83 -0.35 -0.19
B 0.17 0.21 -1.27
S 0.65 -0.82 -2.62
C 1.74 0.23 -3.62
H -1.85 -0.57 4.08
H -0.88 0.85 3.64
H -0.12 -0.75 3.72
H 0.55 -0.51 1.47
H -0.25 1.06 1.34
H -0.99 -1.42 -0.28
H -1.79 0.14 -0.37
H 0.61 1.31 -1.22
H 1.93 -0.28 -4.55
H 1.25 1.18 -3.82
H 2.68 0.40 -3.10

### COCCBc1cccs1

| conformer | shape | relative energy (kJ/mol) |
| --- | --- | --- |
| 1 | C1-O2-C3-C4 -177°; O2-C3-C4-B5 57°; C3-C4-B5-C6 -139°; C4-B5-C6-C7 -177° | 0.0 |
| 2 | C1-O2-C3-C4 179°; O2-C3-C4-B5 175°; C3-C4-B5-C6 158°; C4-B5-C6-C7 176° | 1.9 |
| 3 | C1-O2-C3-C4 -180°; O2-C3-C4-B5 -180°; C3-C4-B5-C6 180°; C4-B5-C6-C7 180° | 2.4 |
| 4 | C1-O2-C3-C4 179°; O2-C3-C4-B5 -180°; C3-C4-B5-C6 -179°; C4-B5-C6-C7 0° | 3.4 |
| 5 | C1-O2-C3-C4 -177°; O2-C3-C4-B5 49°; C3-C4-B5-C6 73°; C4-B5-C6-C7 -177° | 5.5 |

### COc1ccc(BCBr)cc1

| conformer | shape | relative energy (kJ/mol) |
| --- | --- | --- |
| 1 | C1-O2-C3-C4 180°; C5-C6-B7-C8 -1°; C6-B7-C8-Br9 95° | 0.0 |
| 2 | C1-O2-C3-C4 180°; C5-C6-B7-C8 -180°; C6-B7-C8-Br9 -96° | 0.5 |
| 3 | C1-O2-C3-C4 -180°; C5-C6-B7-C8 0°; C6-B7-C8-Br9 -180° | 9.2 |
| 4 | C1-O2-C3-C4 180°; C5-C6-B7-C8 -180°; C6-B7-C8-Br9 -179° | 10.0 |

### COc1ccc(BCC2CCC2)cc1

| conformer | shape | relative energy (kJ/mol) |
| --- | --- | --- |
| 1 | C1-O2-C3-C4 0°; C5-C6-B7-C8 -179°; C6-B7-C8-C9 111°; B7-C8-C9-C10 -70° | 0.0 |
| 2 | C1-O2-C3-C4 0°; C5-C6-B7-C8 179°; C6-B7-C8-C9 163°; B7-C8-C9-C10 -68° | 0.3 |
| 3 | C1-O2-C3-C4 0°; C5-C6-B7-C8 0°; C6-B7-C8-C9 111°; B7-C8-C9-C10 -71° | 0.4 |
| 4 | C1-O2-C3-C4 179°; C5-C6-B7-C8 -178°; C6-B7-C8-C9 -162°; B7-C8-C9-C10 69° | 0.8 |
| 5 | C1-O2-C3-C4 0°; C5-C6-B7-C8 0°; C6-B7-C8-C9 180°; B7-C8-C9-C10 -52° | 8.8 |

### COc1ccc(BCCF)cc1

| conformer | shape | relative energy (kJ/mol) |
| --- | --- | --- |
| 1 | C1-O2-C3-C4 -180°; C5-C6-B7-C8 0°; C6-B7-C8-C9 -180°; B7-C8-C9-F10 180° | 0.0 |
| 2 | C1-O2-C3-C4 179°; C5-C6-B7-C8 -4°; C6-B7-C8-C9 163°; B7-C8-C9-F10 175° | 0.2 |
| 3 | C1-O2-C3-C4 180°; C5-C6-B7-C8 180°; C6-B7-C8-C9 180°; B7-C8-C9-F10 179° | 0.5 |
| 4 | C1-O2-C3-C4 0°; C5-C6-B7-C8 -178°; C6-B7-C8-C9 -147°; B7-C8-C9-F10 61° | 2.1 |
| 5 | C1-O2-C3-C4 2°; C5-C6-B7-C8 4°; C6-B7-C8-C9 -148°; B7-C8-C9-F10 61° | 2.6 |

### COc1ccc(BCc2ccc(OC)cc2)cc1

| conformer | shape | relative energy (kJ/mol) |
| --- | --- | --- |
| 1 | C1-O2-C3-C4 -180°; C5-C6-B7-C8 9°; C6-B7-C8-C9 98°; B7-C8-C9-C10 -87°; C11-C12-O13-C14 1° | 0.0 |
| 2 | C1-O2-C3-C4 0°; C5-C6-B7-C8 -173°; C6-B7-C8-C9 99°; B7-C8-C9-C10 -88°; C11-C12-O13-C14 179° | 0.2 |
| 3 | C1-O2-C3-C4 0°; C5-C6-B7-C8 9°; C6-B7-C8-C9 98°; B7-C8-C9-C10 -86°; C11-C12-O13-C14 1° | 0.6 |
| 4 | C1-O2-C3-C4 -178°; C5-C6-B7-C8 172°; C6-B7-C8-C9 -97°; B7-C8-C9-C10 85°; C11-C12-O13-C14 -180° | 0.7 |
| 5 | C1-O2-C3-C4 0°; C5-C6-B7-C8 9°; C6-B7-C8-C9 97°; B7-C8-C9-C10 87°; C11-C12-O13-C14 -2° | 0.7 |